# Computed electron affinities of radicals (gas phase, 298.15 K, machine-learned potential, ±2 kJ/mol)

radical: anion, electron affinity (kJ/mol)
[NH]c1ccnc(Cl)c1: [NH-]c1ccnc(Cl)c1, 255
C=CC[N]C=CN(C)C: C=CC[N-]C=CN(C)C, 81
COC(=O)[C](O)CC=O: COC(=O)[C-](O)CC=O, 147
COC(=O)C([O])CC=O: COC(=O)C([O-])CC=O, 269
COC(=O)C(O)[CH]C=O: COC(=O)C(O)[CH-]C=O, 240
[O]N=CC1(Cl)CO1: [O-]N=CC1(Cl)CO1, 208
CC(=N[O])OC(F)(F)F: CC(=N[O-])OC(F)(F)F, 207